## Conformers, calculated (isolated molecules, atoms numbered as in the SMILES, hydrogens last, ±0.1 kcal/mol)

### CN(C)C/C=C/Cl

| conformer | shape | ΔE (kcal/mol) |
| --- | --- | --- |
| 1 | C1-N2-C4-C5 -170°; N2-C4-C5-C6 -125° | 0.00 |
| 2 | C1-N2-C4-C5 76°; N2-C4-C5-C6 15° | 0.69 |
| 3 | C1-N2-C4-C5 -62°; N2-C4-C5-C6 116° | 1.25 |
| 4 | C1-N2-C4-C5 64°; N2-C4-C5-C6 113° | 1.69 |
| 5 | C1-N2-C4-C5 -68°; N2-C4-C5-C6 1° | 4.22 |

### CN(C)C/C=C\Cl

| conformer | shape | ΔE (kcal/mol) |
| --- | --- | --- |
| 1 | C1-N2-C4-C5 -70°; N2-C4-C5-C6 126° | 0.00 |
| 2 | C1-N2-C4-C5 63°; N2-C4-C5-C6 107° | 1.10 |
| 3 | C1-N2-C4-C5 -167°; N2-C4-C5-C6 125° | 1.82 |
| 4 | C1-N2-C4-C5 70°; N2-C4-C5-C6 0° | 7.37 |

### CN(C)C/C=C/N[N+](=O)[O-]

| conformer | shape | ΔE (kcal/mol) |
| --- | --- | --- |
| 1 | C1-N2-C4-C5 169°; N2-C4-C5-C6 126°; C5-C6-N7-N8 156°; C6-N7-N8-O9 -163° | 0.00 |
| 2 | C1-N2-C4-C5 -162°; N2-C4-C5-C6 17°; C5-C6-N7-N8 152°; C6-N7-N8-O9 -162° | 0.82 |
| 3 | C1-N2-C4-C5 -174°; N2-C4-C5-C6 111°; C5-C6-N7-N8 160°; C6-N7-N8-O9 -162° | 1.89 |
| 4 | C1-N2-C4-C5 -161°; N2-C4-C5-C6 18°; C5-C6-N7-N8 -2°; C6-N7-N8-O9 1° | 2.39 |
| 5 | C1-N2-C4-C5 -68°; N2-C4-C5-C6 124°; C5-C6-N7-N8 1°; C6-N7-N8-O9 -2° | 2.53 |

### CN(C)C/C=C\N[N+](=O)[O-]

| conformer | shape | ΔE (kcal/mol) |
| --- | --- | --- |
| 1 | C1-N2-C4-C5 169°; N2-C4-C5-C6 -38°; C5-C6-N7-N8 164°; C6-N7-N8-O9 18°; hydrogen bond N7-H···N2 1.99 Å | 0.00 |
| 2 | C1-N2-C4-C5 -169°; N2-C4-C5-C6 35°; C5-C6-N7-N8 -161°; C6-N7-N8-O9 -19°; hydrogen bond N7-H···N2 1.98 Å | 0.00 |
| 3 | C1-N2-C4-C5 -68°; N2-C4-C5-C6 128°; C5-C6-N7-N8 -159°; C6-N7-N8-O9 -20° | 4.96 |